**Acidities (calculated, isolated molecules, 298.15 K, from a machine-learned potential, ±0.6 kcal/mol)**

**CCCC=Cc1cccc(S)c1**

ion formed,atom,deprotonation enthalpy (kcal/mol)
CCCC=Cc1cccc([S-])c1,S,338.6

**CCc1cccc(C=CCC(=O)OC)c1**

ion formed,atom,deprotonation enthalpy (kcal/mol)
CCc1cccc(C=C[CH-]C(=O)OC)c1,C,346.4

**CCc1cccc(C=CCC=O)c1**

ion formed,atom,deprotonation enthalpy (kcal/mol)
CCc1cccc(C=C[CH-]C=O)c1,C,341.5

**CCc1cccc(C=CCCN)c1**

ion formed,atom,deprotonation enthalpy (kcal/mol)
CCc1cccc(C=CCC[NH-])c1,N,388.2

**CCc1cccc(C=CCCO)c1**

ion formed,atom,deprotonation enthalpy (kcal/mol)
CCc1cccc(C=CCC[O-])c1,O,367.5

**CCc1cccc(C=CCN)c1**

ion formed,atom,deprotonation enthalpy (kcal/mol)
CCc1cccc(C=CC[NH-])c1,N,387.7